## Computed bond lengths and angles of COC(=O)CC(=O)OC[N+](=O)[O-] (gas phase, atoms numbered as in the SMILES, hydrogens last)

bond: length (Å)
C1-O2: 1.435
O2-C3: 1.336
C3=O4: 1.202
C3-C5: 1.511
C5-C6: 1.499
C6=O7: 1.195
C6-O8: 1.364
O8-C9: 1.386
C9-N10: 1.513
N10=O11: 1.213
N10-O12: 1.218
C1-H13: 1.086
C1-H14: 1.086
C1-H15: 1.083
C5-H16: 1.087
C5-H17: 1.088
C9-H18: 1.085
C9-H19: 1.083

angle: value (degrees)
C1-O2-C3: 114.4
O2-C3-O4: 124.6
O2-C3-C5: 110.4
O4-C3-C5: 125.0
C3-C5-C6: 110.4
C5-C6-O7: 126.3
C5-C6-O8: 110.4
O7-C6-O8: 123.3
C6-O8-C9: 114.5
O8-C9-N10: 110.9
C9-N10-O11: 118.9
C9-N10-O12: 114.3
O11-N10-O12: 126.8